# Computed enthalpies of homolysis (gas phase, 298.15 K, some bonds left out, ±2 kJ/mol)

## CS(=O)(=O)c1cccc(NC(=O)CC#N)c1

bond	radicals formed	enthalpy of homolysis (kJ/mol)
C-C	[CH2]C(=O)Nc1cccc(S(C)(=O)=O)c1 + [C]#N	483.1
C-H	CS(=O)(=O)c1[c]c(NC(=O)CC#N)ccc1 + hydrogen atom ([H])	482.5
C-H	CS(=O)(=O)c1[c]ccc(NC(=O)CC#N)c1 + hydrogen atom ([H])	481.9
C-H	CS(=O)(=O)c1cc[c]c(NC(=O)CC#N)c1 + hydrogen atom ([H])	475.2
C-H	CS(=O)(=O)c1c[c]cc(NC(=O)CC#N)c1 + hydrogen atom ([H])	473.9
C-N	CS(=O)(=O)c1c[c]ccc1 + N#CCC([NH])=O	473.2
C-H	[CH2]S(=O)(=O)c1cccc(NC(=O)CC#N)c1 + hydrogen atom ([H])	436.5
N-H	CS(=O)(=O)c1cccc([N]C(=O)CC#N)c1 + hydrogen atom ([H])	415.9
C-H	CS(=O)(=O)c1cccc(NC(=O)[CH]C#N)c1 + hydrogen atom ([H])	381.6
C-N	CS(=O)(=O)c1cccc([NH])c1 + N#CC[C]=O	367.4
C-S	C[S](=O)=O + N#CCC(=O)Nc1c[c]ccc1	344.8
C-C	CS(=O)(=O)c1cccc(N[C]=O)c1 + [CH2]C#N	332.7
C-S	methyl radical ([CH3]) + N#CCC(=O)Nc1cccc([S](=O)=O)c1	301.4

## CC1CCCC(Cl)N1

bond	radicals formed	enthalpy of homolysis (kJ/mol)
C-H	[CH2]C1CCCC(Cl)N1 + hydrogen atom ([H])	446.3
C-H	CC1[CH]CCC(Cl)N1 + hydrogen atom ([H])	420.8
N-H	CC1CCCC(Cl)[N]1 + hydrogen atom ([H])	419.6
C-H	CC1C[CH]CC(Cl)N1 + hydrogen atom ([H])	417.5
C-H	CC1CCC[C](Cl)N1 + hydrogen atom ([H])	397.5
C-H	C[C]1CCCC(Cl)N1 + hydrogen atom ([H])	388.4
C-C	methyl radical ([CH3]) + ClC1CCC[CH]N1	357.9
C-Cl	CC1CCC[CH]N1 + chlorine atom ([Cl])	350.4

## COc1ccc(-c2ccc(OC(F)(F)F)o2)cc1

bond	radicals formed	enthalpy of homolysis (kJ/mol)
C-C	COc1cc[c]cc1 + FC(F)(F)Oc1cc[c]o1	539.0
C-F	COc1ccc(-c2ccc(O[C](F)F)o2)cc1 + fluorine atom ([F])	532.4
C-H	COc1ccc(-c2c[c]c(OC(F)(F)F)o2)cc1 + hydrogen atom ([H])	509.6
C-H	COc1ccc(-c2[c]cc(OC(F)(F)F)o2)cc1 + hydrogen atom ([H])	501.5
C-O	COc1ccc(-c2cc[c]o2)cc1 + [O]C(F)(F)F	480.9
C-H	COc1[c]cc(-c2ccc(OC(F)(F)F)o2)cc1 + hydrogen atom ([H])	472.0
C-H	COc1c[c]c(-c2ccc(OC(F)(F)F)o2)cc1 + hydrogen atom ([H])	471.9
C-O	methoxy radical (C[O]) + FC(F)(F)Oc1ccc(-c2cc[c]cc2)o1	424.6
C-H	[CH2]Oc1ccc(-c2ccc(OC(F)(F)F)o2)cc1 + hydrogen atom ([H])	409.0
C-O	methyl radical ([CH3]) + [O]c1ccc(-c2ccc(OC(F)(F)F)o2)cc1	255.1
C-O	COc1ccc(-c2ccc([O])o2)cc1 + F[C](F)F	226.2

## COC1CCCCC1CN

bond	radicals formed	enthalpy of homolysis (kJ/mol)
C-H	COC1[CH]CCCC1CN + hydrogen atom ([H])	416.5
C-H	COC1C[CH]CCC1CN + hydrogen atom ([H])	414.3
C-H	COC1CC[CH]CC1CN + hydrogen atom ([H])	413.5
N-H	COC1CCCCC1C[NH] + hydrogen atom ([H])	412.6
C-H	COC1CCCC[C]1CN + hydrogen atom ([H])	412.6
C-H	COC1CCC[CH]C1CN + hydrogen atom ([H])	412.5
C-H	CO[C]1CCCCC1CN + hydrogen atom ([H])	400.1
C-H	[CH2]OC1CCCCC1CN + hydrogen atom ([H])	397.4
C-H	COC1CCCCC1[CH]N + hydrogen atom ([H])	388.0
C-O	methoxy radical (C[O]) + NCC1[CH]CCCC1	362.0
C-N	[CH2]C1CCCCC1OC + amino radical ([NH2])	357.7
C-O	methyl radical ([CH3]) + NCC1CCCCC1[O]	345.5
C-C	COC1[CH]CCCC1 + [CH2]N	342.5